## Vibrations of COO/C=C\C#N, C4H5NO2, calculated (gas phase, harmonic)

Harmonic vibrations (cm^-1): 85, 101, 166, 208, 311, 326, 449, 481, 577, 743, 786, 871, 917, 951, 1030, 1112, 1186, 1218, 1286, 1422, 1455, 1475, 1514, 1694, 2275, 3043, 3131, 3157, 3205, 3221
Zero-point energy: 54.9 kcal/mol
Entropy at 298.15 K (vibrations below 60 cm^-1 counted as 60): 354.2 J/(mol K)
Rotational constants (GHz): 3.838, 2.593, 1.678